## Deprotonation enthalpies, computed (gas phase, 298.15 K, from a machine-learned potential, ±2 kJ/mol)

### Nc1ccc(Cl)s1

ion formed: atom; deprotonation enthalpy (kJ/mol)
- [NH-]c1ccc(Cl)s1: N; 1484

### COCCC(O)C(O)[N+](=O)[O-]

- COCCC(O)C([O-])[N+](=O)[O-]: O; 1419
- COCCC(O)[C-](O)[N+](=O)[O-]: C; 1428

### CC(=O)Nc1nc2ccc(C(N)=O)cc2[nH]1

- CC(=O)Nc1nc2ccc(C(N)=O)cc2[n-]1: N; 1377
- CC(=O)[N-]c1nc2ccc(C(N)=O)cc2[nH]1: N; 1386
- [CH2-]C(=O)Nc1nc2ccc(C(N)=O)cc2[nH]1: C; 1460
- CC(=O)Nc1nc2ccc(C([NH-])=O)cc2[nH]1: N; 1485

### CC(=O)CC(C)(C)C#N

- CC(=O)[CH-]C(C)(C)C#N: C; 1473
- [CH2-]C(=O)CC(C)(C)C#N: C; 1487

### CC(=O)CC1CCC(C2CO2)CC1

- CC(=O)[CH-]C1CCC(C2CO2)CC1: C; 1504
- [CH2-]C(=O)CC1CCC(C2CO2)CC1: C; 1506

### CC(C)CNC(=O)c1cccc(CN)c1

- CC(C)C[N-]C(=O)c1cccc(CN)c1: N; 1467
- CC(C)CNC(=O)c1cccc(C[NH-])c1: N; 1597

### Cc1cccc(S(=O)(=O)NCC=O)c1

- Cc1cccc(S(=O)(=O)[N-]CC=O)c1: N; 1408
- Cc1cccc(S(=O)(=O)N[CH-]C=O)c1: C; 1424

### C=CCC(C)S(C)(=O)=O

- C=CCC(C)S([CH2-])(=O)=O: C; 1525
- C=CC[C-](C)S(C)(=O)=O: C; 1537

### COOC(=O)Cc1ccc(C#N)cc1

- COOC(=O)[CH-]c1ccc(C#N)cc1: C; 1398

### O=S(=O)(OCCO)c1ccccc1

- O=S(=O)(OCC[O-])c1ccccc1: O; 1498